Calculated positions (Å) and forces (eV/Å, ±0.009), a distorted molecule. Atoms in the order of the SMILES, hydrogens last

C=CCS/C=C/C(=C)C

Energy above the relaxed shape: 3.67 eV

atom  x (Å)  y (Å)  z (Å)  Fx (eV/Å)  Fy (eV/Å)  Fz (eV/Å)
C1    2.46   1.72   1.36   -5.07      3.14       -5.80
C2    2.07   2.14   0.02   9.43       -4.67      2.83
C3    0.90   2.66   -0.51  0.42       1.80       -3.36
S4    0.20   1.61   -1.78  -1.31      -0.99      0.30
C5    -0.34  0.25   -0.72  4.59       2.73       -0.39
C6    -1.26  -0.61  -1.00  -4.16      -0.70      -0.17
C7    -1.52  -1.76  -0.14  -4.34      -1.67      -3.89
C8    -2.64  -2.61  -0.54  2.05       6.47       -1.71
C9    -0.65  -2.14  0.91   0.13       -4.21      2.62
H10   3.32   1.22   1.59   2.05       -0.98      0.63
H11   1.60   1.93   1.93   -0.23      -0.28      1.99
H12   3.04   1.84   -0.70  -2.90      1.17       1.13
H13   1.15   3.60   -1.08  -0.55      -0.68      0.72
H14   0.28   2.83   0.27   -2.67      0.92       2.11
H15   0.50   0.06   -0.03  -0.84      -0.20      0.08
H16   -2.12  -0.29  -1.68  1.42       -0.71      0.48
H17   -2.73  -3.41  0.12   -1.26      -1.64      0.41
H18   -3.36  -2.01  -1.41  1.88       -2.72      2.75
H19   0.35   -2.40  0.59   0.41       0.01       -0.41
H20   -0.49  -1.42  1.72   -0.50      -0.14      0.09
H21   -1.11  -3.27  1.30   1.46       3.33       -0.41